# Bond lengths and angles of C/C(=N\c1ccc(CN)cc1)NC(=O)[C@]1(F)N[C@H]1F, computed (gas phase, atoms numbered as in the SMILES, hydrogens last)

bond	length (Å)
C1-C2	1.495
C2=N3	1.273
N3-C4	1.409
C4:C5	1.393
C5:C6	1.392
C6:C7	1.391
C7-C8	1.506
C8-N9	1.462
C7:C10	1.397
C10:C11	1.387
C2-N12	1.407
N12-C13	1.355
C13=O14	1.217
C13-C15	1.505
C15-F16	1.355
C15-N17	1.433
N17-C18	1.431
C18-F19	1.347
C11:C4	1.396
C18-C15	1.476

angle	value (degrees)
C1-C2-N3	128.2
C1-C2-N12	118.1
N3-C2-N12	113.7
C2-N3-C4	120.6
N3-C4-C5	121.6
N3-C4-C11	119.0
C5-C4-C11	119.3
C4-C5-C6	120.0
C5-C6-C7	121.1
C6-C7-C8	121.0
C6-C7-C10	118.5
C8-C7-C10	120.5
C7-C8-N9	110.8
C7-C10-C11	120.9